**Calculated geometry (isolated molecules, Å, at the energy minimum)**

29
C12H13NO3
O 0.183 -0.495 1.776
H -0.875 -2.708 -0.448
H -2.002 -1.972 -2.357
C 2.583 -0.180 1.738
H 3.456 0.359 -0.092
C -0.027 -1.646 1.076
N -3.285 2.331 -3.140
C 1.362 -0.500 2.558
C -2.112 1.664 -1.121
H -3.108 -0.258 -3.719
C -2.029 -0.950 -2.003
H 5.691 -0.015 2.386
H -3.608 3.135 -2.629
C 2.546 0.135 0.442
C -0.767 -1.713 -0.037
H 1.227 0.249 3.336
C -2.707 1.341 -2.341
H 0.428 -2.534 1.502
H 1.607 0.170 -0.091
C -1.485 0.695 -0.351
H -2.145 2.688 -0.769
H 1.490 -1.466 3.056
O 3.901 -0.487 3.681
C 3.849 -0.228 2.502
O 4.948 0.045 1.773
H -3.993 1.991 -3.769
H -1.047 0.973 0.594
C -2.657 0.015 -2.774
C -1.423 -0.639 -0.779
SMILES: C=C(CO/C=C\c1ccc(N)cc1)C(=O)O

30
C12H15NO2
C -0.298 -0.922 -1.718
H -0.969 -0.330 0.262
H -0.160 -2.767 -6.078
O -0.384 1.535 4.233
C 0.587 -1.922 -3.746
C 0.583 1.721 3.298
N -0.894 -2.904 -5.403
H -2.790 -2.093 -3.724
H 0.741 1.814 5.949
H -2.436 -0.964 -1.574
H 2.379 2.493 2.604
C 0.939 0.480 -0.096
C -0.700 -2.211 -4.204
H 0.023 -0.072 2.302
C 0.176 0.984 2.060
C -1.580 -1.231 -2.179
H -0.776 1.387 1.701
H -1.030 1.921 6.095
H 1.946 2.952 4.350
H 1.442 -2.212 -4.344
C -0.175 2.173 5.478
O 1.173 1.122 1.074
H -0.115 3.255 5.353
C 1.700 2.434 3.438
C -0.140 -0.243 -0.427
H 1.794 -1.120 -2.186
C -1.783 -1.863 -3.397
H 1.765 0.630 -0.776
C 0.782 -1.297 -2.525
H -1.797 -2.751 -5.820
SMILES: C=C(CO/C=C/c1ccc(N)cc1)OC

30
C12H15NO2
N 1.440 2.660 -4.465
C -1.197 2.366 -1.895
O 0.333 0.172 1.606
H -1.624 0.452 2.226
H -2.336 1.676 0.354
H 1.496 -0.793 2.938
H -0.605 -3.499 0.702
C 0.037 -2.162 2.214
H -1.081 3.243 -3.847
C -0.930 0.648 1.417
C -0.319 -2.497 0.974
H -0.323 -1.735 0.212
O 0.104 -2.983 3.293
H 2.491 1.403 -2.376
H -2.236 2.640 -1.769
C -0.548 1.671 -0.867
H -0.093 -4.851 4.009
H 2.441 2.727 -4.387
C 0.799 1.337 -1.069
C -1.310 1.334 0.332
H 1.061 3.454 -4.954
H 0.485 -4.773 2.326
C 0.449 -0.781 2.639
C 1.452 1.678 -2.244
C -0.547 2.711 -3.070
C -0.203 -4.345 3.056
C 0.793 2.371 -3.260
H -0.143 -0.482 3.509
H -1.226 -4.454 2.695
H 1.338 0.807 -0.299
SMILES: C=C(CO/C=C\c1ccc(N)cc1)OC